Heats of reaction, computed (isolated molecules, 298.15 K, ±0.02 eV):

reaction: reaction enthalpy (eV); Gibbs energy of reaction (eV)
NC(=S)NCC(=O)O + methane, C = CCNC(N)=S + formic acid, O=CO: 0.405; 0.329
NC(=S)NCCO + chlorine, ClCl = NC(=S)NCC(O)Cl + hydrogen chloride, Cl: -1.536; -1.502
NC(=S)NCCl + water, O = NC(=S)NCO + hydrogen chloride, Cl: 0.000; 0.034
NC(=S)NCF + chlorine, ClCl = NC(=S)NC(F)Cl + hydrogen chloride, Cl: -1.209; -1.200
NC(=S)NCO = NC(=S)NC=O + hydrogen, [H][H]: 0.295; -0.069
NC(=S)NOc1ccccc1 + chlorine, ClCl = NC(=S)NOc1ccc(Cl)cc1 + hydrogen chloride, Cl: -1.238; -1.211